## Computed reaction thermochemistry (isolated molecules, 298.15 K, ±4 kJ/mol)

reaction: type; heat of reaction (kJ/mol); Gibbs energy of reaction (kJ/mol)
CC(C)(C)CNC(=O)c1cccc(O)c1 + O[N+](=O)[O-] → CC(C)(C)CNC(=O)c1cc(O)ccc1[N+](=O)[O-] + O: nitration of the aromatic ring with nitric acid; -105.7; -97.6
CC(C)(C)CNC(=O)c1cccc(O)c1 + O[N+](=O)[O-] → CC(C)(C)CNC(=O)c1cc(O)cc([N+](=O)[O-])c1 + O: nitration of the aromatic ring with nitric acid; -124.6; -118.1